## Computed bonds broken and formed (isolated molecules, 298.15 K, bond dissociation enthalpies in kJ/mol, ±2 kJ/mol)

NCC1CSCS1 + F → FCC1CSCS1 + N: ΔH 5.6 kJ/mol
  broken: C-N in NCC1CSCS1 355.8, F-H in F 570.3
  formed: C-F in FCC1CSCS1 471.9, N-H in N 448.6

O=C(O)c1cc(C2CC2)no1 + OO → OC1CC1 + O=C(O)c1cc(O)no1: ΔH -211.2 kJ/mol
  broken: C-C in O=C(O)c1cc(C2CC2)no1 502.1, O-O in OO 209.5
  formed: C-O in OC1CC1 429.6, C-O in O=C(O)c1cc(O)no1 493.2

N#CCNC(=O)CC(=O)O + N → N#CN + CNC(=O)CC(=O)O: ΔH 27.3 kJ/mol
  broken: C-C in N#CCNC(=O)CC(=O)O 464.4, N-H in N 448.6
  formed: C-N in N#CN 489.3, C-H in CNC(=O)CC(=O)O 396.4